## Reaction thermochemistry (computed, gas phase, 298.15 K, ±3 kJ/mol)

reaction,type,heat of reaction (kJ/mol),Gibbs energy of reaction (kJ/mol),log10 K
CN(C)c1nc(O)cc([N+](=O)[O-])n1 + O (water) ⇌ CN(C)c1nccc(O)n1 + O[N+](=O)[O-] (nitric acid),reverse of the nitration of the aromatic ring with nitric acid,119,114,-20.0
CN(C)c1ncc(Cl)c(O)n1 + Cl (hydrogen chloride) ⇌ CN(C)c1nccc(O)n1 + ClCl (chlorine),reverse of the chlorination of the aromatic ring,107,106,-18.5
CN(CCl)c1nccc(O)n1 + Cl (hydrogen chloride) ⇌ CN(C)c1nccc(O)n1 + ClCl (chlorine),reverse of the chlorination of a saturated carbon,134,129,-22.5
CN(C)c1nc(O)cc(Cl)n1 + Cl (hydrogen chloride) ⇌ CN(C)c1nccc(O)n1 + ClCl (chlorine),reverse of the chlorination of the aromatic ring,131,130,-22.7
CN(C)c1ncc([N+](=O)[O-])c(O)n1 + O (water) ⇌ CN(C)c1nccc(O)n1 + O[N+](=O)[O-] (nitric acid),reverse of the nitration of the aromatic ring with nitric acid,128,123,-21.5